Proton affinities, calculated (gas phase, 298.15 K, ±2 kJ/mol)

**CN(C)C1CC(C=O)OC1=O**

| ion formed | atom | proton affinity (kJ/mol) |
| --- | --- | --- |
| C[NH+](C)C1CC(C=O)OC1=O | N | 932.1 |
| CN(C)C1CC(C=O)OC1=[OH+] | O | 847.4 |

**CN(C)C1CC(CN)C(=O)O1**

| ion formed | atom | proton affinity (kJ/mol) |
| --- | --- | --- |
| C[NH+](C)C1CC(CN)C(=O)O1 | N | 972.6 |
| CN(C)C1CC(C[NH3+])C(=O)O1 | N | 946.4 |

**CN(C)C1CC(CN)OC1=O**

| ion formed | atom | proton affinity (kJ/mol) |
| --- | --- | --- |
| C[NH+](C)C1CC(CN)OC1=O | N | 959.8 |
| CN(C)C1CC(CN)OC1=[OH+] | O | 877.6 |

**CN(C)C1CC(CO)C(=O)O1**

| ion formed | atom | proton affinity (kJ/mol) |
| --- | --- | --- |
| C[NH+](C)C1CC(CO)C(=O)O1 | N | 926.4 |